## Bond lengths and angles (calculated, isolated molecules, atoms numbered as in the SMILES, hydrogens last)

### C#C/C=C\COCC=C

bond	length (Å)
C1#C2	1.208
C2-C3	1.427
C3=C4	1.341
C4-C5	1.496
C5-O6	1.420
O6-C7	1.423
C7-C8	1.496
C8=C9	1.332

angle	value (degrees)
C1-C2-C3	178.2
C2-C3-C4	124.2
C3-C4-C5	125.4
C4-C5-O6	111.1
C5-O6-C7	112.7
O6-C7-C8	112.0
C7-C8-C9	123.5

### CSCNC(=O)c1cccc(F)c1

bond	length (Å)
C1-S2	1.801
S2-C3	1.806
C3-N4	1.442
N4-C5	1.364
C5=O6	1.219
C5-C7	1.498
C7:C8	1.393
C8:C9	1.389
C9:C10	1.391
C10:C11	1.383
C11-F12	1.342
C11:C13	1.382
C13:C7	1.395

angle	value (degrees)
C1-S2-C3	99.2
S2-C3-N4	113.8
C3-N4-C5	121.1
N4-C5-O6	122.9
N4-C5-C7	115.6
O6-C5-C7	121.5
C5-C7-C8	117.4
C5-C7-C13	122.6
C8-C7-C13	120.0
C7-C8-C9	120.1
C8-C9-C10	120.5
C9-C10-C11	118.3
C10-C11-F12	118.9
C10-C11-C13	122.6